## Conformers (computed, gas phase, atoms numbered as in the SMILES, hydrogens last, machine-learned potential, ±0.1 kcal/mol)

### O=C(O)CC[C@H]([SiH3])C(=O)O

conformer,shape,energy above the lowest (kcal/mol)
1,O1-C2-O3-H11 0°; O1-C2-C4-C5 -2°; C2-C4-C5-C6 178°; C4-C5-C6-Si7 -173°; C5-C6-C8-O9 23°,0.00
2,O1-C2-O3-H11 0°; O1-C2-C4-C5 9°; C2-C4-C5-C6 68°; C4-C5-C6-Si7 -174°; C5-C6-C8-O9 -148°,0.46
3,O1-C2-O3-H11 0°; O1-C2-C4-C5 -1°; C2-C4-C5-C6 178°; C4-C5-C6-Si7 -176°; C5-C6-C8-O9 -145°,1.10
4,O1-C2-O3-H11 1°; O1-C2-C4-C5 -21°; C2-C4-C5-C6 -78°; C4-C5-C6-Si7 -168°; C5-C6-C8-O9 -103°,2.00
5,O1-C2-O3-H11 0°; O1-C2-C4-C5 -2°; C2-C4-C5-C6 -177°; C4-C5-C6-Si7 -64°; C5-C6-C8-O9 -135°,2.42

### O=C[C@H](CO)C(=O)O

conformer,shape,energy above the lowest (kcal/mol)
1,O1-C2-C3-C4 5°; C2-C3-C4-O5 -64°; C3-C4-O5-H13 70°; C2-C3-C6-O7 -82°; C3-C6-O8-H14 -2°; hydrogen bond O5-H···O1 2.17 Å; hydrogen bond O8-H···O5 1.78 Å,0.00
2,O1-C2-C3-C4 166°; C2-C3-C4-O5 -64°; C3-C4-O5-H13 -73°; C2-C3-C6-O7 141°; C3-C6-O8-H14 12°; hydrogen bond O8-H···O1 1.82 Å,0.38
3,O1-C2-C3-C4 -11°; C2-C3-C4-O5 64°; C3-C4-O5-H13 -67°; C2-C3-C6-O7 11°; C3-C6-O8-H14 -178°; hydrogen bond O5-H···O1 2.14 Å,0.91
4,O1-C2-C3-C4 -97°; C2-C3-C4-O5 -60°; C3-C4-O5-H13 -69°; C2-C3-C6-O7 117°; C3-C6-O8-H14 179°; hydrogen bond O5-H···O7 2.17 Å,1.48
5,O1-C2-C3-C4 -86°; C2-C3-C4-O5 178°; C3-C4-O5-H13 68°; C2-C3-C6-O7 123°; C3-C6-O8-H14 -180°; hydrogen bond O5-H···O7 2.16 Å,1.91

### O=C[C@H](Cc1ccncc1)C(=O)O

conformer,shape,energy above the lowest (kcal/mol)
1,O1-C2-C3-C4 13°; C2-C3-C4-C5 74°; C3-C4-C5-C6 81°; C2-C3-C11-O12 124°; C3-C11-O13-H22 179°,0.00
2,O1-C2-C3-C4 -22°; C2-C3-C4-C5 -74°; C3-C4-C5-C6 -92°; C2-C3-C11-O12 9°; C3-C11-O13-H22 -179°,0.28
3,O1-C2-C3-C4 122°; C2-C3-C4-C5 167°; C3-C4-C5-C6 -84°; C2-C3-C11-O12 95°; C3-C11-O13-H22 176°,0.37
4,O1-C2-C3-C4 134°; C2-C3-C4-C5 -62°; C3-C4-C5-C6 -81°; C2-C3-C11-O12 174°; C3-C11-O13-H22 3°; hydrogen bond O13-H···O1 1.74 Å,0.81
5,O1-C2-C3-C4 3°; C2-C3-C4-C5 78°; C3-C4-C5-C6 -99°; C2-C3-C11-O12 11°; C3-C11-O13-H22 -179°,0.87

### O=CC[C@H](C(=O)O)C(F)(F)F

conformer,shape,energy above the lowest (kcal/mol)
1,O1-C2-C3-C4 -2°; C2-C3-C4-C5 -66°; C3-C4-C5-O6 -29°; C4-C5-O7-H16 180°; C3-C4-C8-F9 58°,0.00
2,O1-C2-C3-C4 10°; C2-C3-C4-C5 -144°; C3-C4-C5-O6 2°; C4-C5-O7-H16 -180°; C3-C4-C8-F9 74°,1.87
3,O1-C2-C3-C4 6°; C2-C3-C4-C5 -79°; C3-C4-C5-O6 -104°; C4-C5-O7-H16 -4°; C3-C4-C8-F9 56°; hydrogen bond O7-H···O1 1.86 Å,3.09
4,O1-C2-C3-C4 14°; C2-C3-C4-C5 -148°; C3-C4-C5-O6 147°; C4-C5-O7-H16 -179°; C3-C4-C8-F9 -173°,3.54
5,O1-C2-C3-C4 -11°; C2-C3-C4-C5 47°; C3-C4-C5-O6 -137°; C4-C5-O7-H16 180°; C3-C4-C8-F9 -54°,3.64

### O=CC[C@H](C(=O)O)C(F)F

conformer,shape,energy above the lowest (kcal/mol)
1,O1-C2-C3-C4 -7°; C2-C3-C4-C5 -71°; C3-C4-C5-O6 -8°; C4-C5-O7-H15 180°; C3-C4-C8-F9 58°,0.00
2,O1-C2-C3-C4 -5°; C2-C3-C4-C5 -71°; C3-C4-C5-O6 176°; C4-C5-O7-H15 179°; C3-C4-C8-F9 58°,0.92
3,O1-C2-C3-C4 11°; C2-C3-C4-C5 -140°; C3-C4-C5-O6 10°; C4-C5-O7-H15 -179°; C3-C4-C8-F9 66°,1.15
4,O1-C2-C3-C4 -1°; C2-C3-C4-C5 63°; C3-C4-C5-O6 36°; C4-C5-O7-H15 -180°; C3-C4-C8-F9 -39°,1.17
5,O1-C2-C3-C4 -5°; C2-C3-C4-C5 -67°; C3-C4-C5-O6 -24°; C4-C5-O7-H15 180°; C3-C4-C8-F9 62°,2.17

### O=CC[C@H](C(=O)O)c1ccc(Cl)cc1

conformer,shape,energy above the lowest (kcal/mol)
1,O1-C2-C3-C4 -2°; C2-C3-C4-C5 -64°; C3-C4-C5-O6 -30°; C4-C5-O7-H19 178°; C3-C4-C8-C9 64°,0.00
2,O1-C2-C3-C4 10°; C2-C3-C4-C5 -165°; C3-C4-C5-O6 -21°; C4-C5-O7-H19 177°; C3-C4-C8-C9 -106°,0.87
3,O1-C2-C3-C4 0°; C2-C3-C4-C5 -59°; C3-C4-C5-O6 150°; C4-C5-O7-H19 -178°; C3-C4-C8-C9 -119°,1.95
4,O1-C2-C3-C4 13°; C2-C3-C4-C5 -163°; C3-C4-C5-O6 -98°; C4-C5-O7-H19 -178°; C3-C4-C8-C9 -112°,2.34
5,O1-C2-C3-C4 10°; C2-C3-C4-C5 -163°; C3-C4-C5-O6 137°; C4-C5-O7-H19 -178°; C3-C4-C8-C9 -116°,2.53